# Conformers of CS(=O)(=O)[C@@H]1C=CCC1 (computed, gas phase, atoms numbered as in the SMILES, hydrogens last, ±0.1 kcal/mol)

| conformer | shape | ΔE (kcal/mol) |
| --- | --- | --- |
| 1 | C1-S2-C5-C6 61° | 0.00 |
| 2 | C1-S2-C5-C6 -57° | 0.37 |
| 3 | C1-S2-C5-C6 -177° | 1.08 |
| 4 | C1-S2-C5-C6 -65° | 1.50 |